## Reaction energies (computed, gas phase, 298.15 K, ±0.04 eV)

reaction: type; reaction enthalpy (eV); Gibbs energy of reaction (eV); log10 K
CC(c1ccccc1)S(N)(=O)=O + ClCl -> NS(=O)(=O)C(CCl)c1ccccc1 + Cl: chlorination of a saturated carbon; -1.137; -1.114; 18.8
CC(c1ccccc1)c1cccc2ccc3ccccc3c12 + C -> CCc1cccc2ccc3ccccc3c12 + Cc1ccccc1: exchange of groups with methane; 0.154; -0.013; 0.2